Distorted molecules, calculated positions (Å) and forces (eV/Å, ±0.009). Atoms in the order of the SMILES, hydrogens last

C=CO[C@@H](/C=C/[S@@](C)=O)SC:

Energy above the relaxed shape: 1.566 eV

atom  x (Å)   y (Å)   z (Å)   Fx (eV/Å)  Fy (eV/Å)  Fz (eV/Å)
C1    -1.503  2.393   0.354   2.288      3.934      -0.994
C2    -2.086  1.291   0.183   -3.642     -7.753     2.278
O3    -1.535  -0.015  -0.216  -1.025     3.419      0.367
C4    -0.359  0.182   -0.954  -0.928     -2.893     -1.079
C5    0.857   0.092   -0.179  2.290      1.585      3.632
C6    0.857   -0.040  1.220   -1.160     -0.826     -2.120
S7    2.421   0.030   2.098   -3.812     0.422      2.546
C8    2.458   -1.650  2.560   -0.814     -1.744     -0.486
O9    3.440   0.240   1.155   3.433      0.719      -3.142
S10   -0.308  -1.313  -2.083  0.565      0.569      0.385
C11   -1.658  -0.888  -3.161  -0.833     2.477      0.424
H12   -2.070  3.210   0.718   -0.352     0.547      0.468
H13   -0.568  2.631   -0.113  0.500      0.075      0.177
H14   -3.048  1.021   0.788   1.576      0.680      -1.671
H15   -0.447  1.048   -1.572  0.175      0.666      -0.477
H16   1.818   0.443   -0.670  -1.165     -0.833     0.652
H17   -0.094  -0.310  1.814   1.650      0.613      -1.040
H18   1.595   -1.918  3.178   0.220      0.198      0.015
H19   2.477   -2.323  1.688   -0.187     0.472      0.011
H20   3.370   -1.832  3.069   0.781      0.044      0.793
H21   -1.443  0.136   -3.670  -0.419     -1.910     0.584
H22   -2.616  -0.782  -2.568  1.032      -0.217     -0.715
H23   -1.735  -1.694  -3.859  -0.172     -0.243     -0.607

C=CC/C=C/[C@@H](C=O)C(F)(F)F:

Energy above the relaxed shape: 0.639 eV

atom  x (Å)   y (Å)   z (Å)   Fx (eV/Å)  Fy (eV/Å)  Fz (eV/Å)
C1    3.165   0.079   -1.302  -0.013     -0.035     -0.024
C2    1.958   0.594   -1.531  -0.399     -0.007     0.266
C3    0.808   -0.175  -2.098  -1.384     -0.525     -0.158
C4    -0.467  -0.371  -1.214  8.366      3.915      5.344
C5    -0.341  -0.020  0.135   -1.416     -1.085     -2.750
C6    -1.530  -0.229  1.029   -0.009     0.068      0.242
C7    -1.226  -1.351  2.011   -0.022     0.001      0.006
O8    -1.753  -2.431  1.946   0.003      -0.004     0.001
C9    -1.881  1.035   1.784   -0.041     -0.044     -0.001
F10   -0.847  1.476   2.514   0.034      0.008      0.012
F11   -2.897  0.823   2.627   -0.029     0.024      0.025
F12   -2.239  2.020   0.961   -0.003     0.000      0.001
H13   3.383   -0.957  -1.522  -0.004     -0.010     0.015
H14   3.964   0.681   -0.896  0.004      0.009      -0.028
H15   1.770   1.636   -1.295  0.014      0.003      -0.002
H16   1.143   -1.169  -2.408  0.055      0.031      -0.029
H17   0.449   0.319   -3.006  0.157      0.018      -0.095
H18   -1.271  -0.720  -1.595  -5.376     -2.307     -2.503
H19   0.561   0.363   0.596   0.041      -0.071     -0.352
H20   -2.405  -0.521  0.451   0.012      0.007      0.027
H21   -0.454  -1.132  2.767   0.007      0.001      0.004

C[Si](C)(C)/C=C\C(=O)OCC1CCC1:

Energy above the relaxed shape: 0.439 eV

atom  x (Å)   y (Å)   z (Å)   Fx (eV/Å)  Fy (eV/Å)  Fz (eV/Å)
C1    -1.852  0.226   -3.258  0.002      0.039      -0.032
Si2   0.008   0.124   -3.320  -0.083     -0.093     -0.005
C3    0.585   0.945   -4.902  -0.003     -0.005     0.001
C4    0.629   -1.634  -3.314  0.019      0.008      0.008
C5    0.822   1.152   -1.960  0.017      0.020      -0.077
C6    0.763   1.037   -0.626  -0.291     -0.397     -0.041
C7    -0.030  -0.016  0.043   -2.810     -3.591     -2.120
O8    -0.757  -0.943  -0.574  3.426      4.362      3.033
O9    0.072   0.080   1.377   -0.240     -0.281     -0.869
C10   -0.680  -0.895  2.120   -0.095     -0.140     0.128
C11   -0.438  -0.656  3.585   0.021      0.031      0.006
C12   -0.650  0.757   4.176   -0.003     -0.020     -0.003
C13   0.565   0.498   5.095   0.015      0.006      0.016
C14   1.011   -0.616  4.121   -0.028     0.004      0.037
H15   -2.184  1.265   -3.289  -0.005     -0.002     -0.006
H16   -2.246  -0.239  -2.359  0.007      -0.006     0.008
H17   -2.276  -0.282  -4.127  0.010      0.010      0.001
H18   0.265   1.987   -4.948  0.002      0.010      -0.001
H19   1.672   0.925   -4.988  0.007      0.003      -0.007
H20   0.174   0.436   -5.776  0.009      0.003      0.014
H21   0.317   -2.161  -2.415  -0.002     0.015      0.000
H22   0.235   -2.167  -4.182  0.000      0.002      -0.022
H23   1.718   -1.661  -3.376  0.012      -0.008     -0.009
H24   1.445   1.971   -2.315  0.006      0.016      0.012
H25   1.295   1.710   0.035   -0.036     -0.044     0.042
H26   -1.734  -0.791  1.863   0.021      0.016      -0.030
H27   -0.356  -1.892  1.817   0.006      0.037      -0.028
H28   -1.024  -1.387  4.145   0.000      -0.002     -0.013
H29   -1.609  0.973   4.640   0.002      0.004      -0.003
H30   -0.425  1.520   3.433   -0.004     0.004      0.002
H31   0.255   0.084   6.053   0.000      0.002      -0.011
H32   1.251   1.323   5.270   -0.006     -0.010     -0.004
H33   1.689   -0.228  3.364   0.020      0.004      -0.013
H34   1.420   -1.531  4.543   0.007      0.002      -0.013

COCC[C@@H](O)[C@@H](O)CF:

Energy above the relaxed shape: 0.396 eV

atom  x (Å)   y (Å)   z (Å)   Fx (eV/Å)  Fy (eV/Å)  Fz (eV/Å)
C1    3.395   1.174   -0.490  0.536      -1.279     3.130
O2    2.063   1.043   0.055   1.039      -0.028     -1.101
C3    1.132   1.246   -0.994  -1.792     -0.970     1.747
C4    -0.282  0.999   -0.398  1.128      0.231      0.221
C5    -0.486  -0.404  0.122   0.340      -0.677     0.802
O6    0.266   -0.675  1.317   1.307      1.003      -0.604
C7    -1.937  -0.661  0.528   1.317      -0.084     -0.074
O8    -2.652  -0.598  -0.636  -1.323     0.611      -1.658
C9    -2.081  -2.031  1.074   -0.991     -0.518     1.621
F10   -3.494  -2.236  1.316   1.106      0.099      -0.351
H11   3.635   0.416   -1.230  -0.284     -0.013     -0.223
H12   4.079   0.982   0.421   -0.896     0.486      -1.572
H13   3.538   2.162   -0.854  0.204      0.821      -0.441
H14   1.193   2.236   -1.358  0.174      1.222      -0.471
H15   1.288   0.556   -1.800  0.311      -0.514     -0.547
H16   -1.002  1.194   -1.158  -0.622     0.132      -0.643
H17   -0.463  1.699   0.423   0.092      -0.002     -0.066
H18   -0.192  -1.150  -0.638  -0.250     0.263      0.013
H19   1.144   -0.226  1.167   -1.194     -0.685     0.318
H20   -2.224  0.092   1.260   -0.176     0.080      0.176
H21   -3.565  -0.837  -0.463  0.037      -0.034     0.057
H22   -1.599  -2.127  2.050   -0.022     -0.160     -0.302
H23   -1.759  -2.795  0.373   -0.041     0.015      -0.033

[N-]=[N+]=NC(=O)/C=C/CBr:

Energy above the relaxed shape: 2.365 eV

atom  x (Å)   y (Å)   z (Å)   Fx (eV/Å)  Fy (eV/Å)  Fz (eV/Å)
N1    4.162   1.844   0.460   1.879      0.617      0.827
N2    3.194   1.513   0.029   -1.118     -0.292     -0.160
N3    2.149   1.184   -0.516  -1.070     -0.852     -1.264
C4    1.169   0.566   0.382   -1.744     -0.013     -13.679
O5    1.240   0.635   1.458   1.320      0.444      14.688
C6    -0.066  0.045   -0.357  8.461      2.874      -6.560
C7    -1.016  -0.340  0.317   -8.545     -3.756     2.057
C8    -2.331  -0.948  -0.484  3.622      -0.479     7.203
Br9   -2.361  -2.809  0.058   -0.158     -0.268     -0.166
H10   0.146   0.046   -1.537  -1.219     -0.041     2.752
H11   -0.996  -0.445  1.409   -0.161     0.329      -0.534
H12   -3.210  -0.557  -0.141  -2.086     1.120      0.729
H13   -2.195  -0.900  -1.434  0.822      0.315      -5.892

N#Cc1ccc(/C(CCF)=N/O)cc1:

Energy above the relaxed shape: 5.011 eV

atom  x (Å)   y (Å)   z (Å)   Fx (eV/Å)  Fy (eV/Å)  Fz (eV/Å)
N1    -1.234  2.306   5.094   1.473      -1.492     -6.243
C2    -0.959  1.970   3.939   -1.038     -0.522     4.625
C3    -0.604  1.289   2.564   -1.038     15.695     5.723
C4    -0.334  2.364   1.657   1.131      -3.275     -2.164
C5    0.032   1.775   0.382   0.255      6.294      1.086
C6    0.005   0.408   0.196   2.421      2.862      -6.577
C7    0.457   -0.084  -1.169  -1.327     1.886      -2.356
C8    1.002   -1.568  -1.376  1.434      8.139      -3.512
C9    0.022   -2.293  -2.033  0.370      -9.667     5.312
F10   -1.107  -2.690  -1.044  1.919      1.230      -1.676
N11   0.223   0.812   -2.218  1.302      -3.124     3.135
O12   0.775   0.311   -3.424  -0.227     -0.399     0.572
C13   -0.302  -0.389  1.144   -1.875     -6.450     2.172
C14   -0.619  0.096   2.391   -1.025     -12.862    -0.114
H15   -0.277  3.404   2.036   -0.105     -0.893     -0.868
H16   0.373   2.599   -0.388  -0.687     -2.407     1.107
H17   1.898   -1.259  -2.042  -1.317     -1.256     0.487
H18   1.388   -1.882  -0.537  1.577      -2.132     4.343
H19   -0.405  -2.000  -2.821  -3.320     2.945      -5.737
H20   0.435   -3.395  -2.253  -0.848     2.270      0.257
H21   0.496   0.946   -4.087  -0.081     0.188      0.158
H22   -0.483  -1.495  0.890   0.592      1.726      0.669
H23   -0.939  -0.688  3.124   0.418      1.245      -0.403

NC(=O)C(=O)CCC(=O)Cl:

Energy above the relaxed shape: 2.225 eV

atom  x (Å)   y (Å)   z (Å)   Fx (eV/Å)  Fy (eV/Å)  Fz (eV/Å)
N1    1.440   -0.215  2.611   1.928      -0.486     3.326
C2    1.201   0.603   1.636   1.813      2.112      -5.115
O3    1.984   1.521   1.252   -2.137     -1.464     1.233
C4    0.035   0.024   0.546   8.231      7.044      4.081
O5    -0.599  -0.800  0.900   -7.050     -10.177    4.042
C6    -0.135  0.740   -0.575  -0.411     4.781      -2.932
C7    -1.204  0.184   -1.378  -0.994     -2.607     -1.160
C8    -0.739  -1.166  -2.015  -3.132     1.629      0.126
O9    0.341   -1.567  -2.007  2.803      -0.927     0.182
Cl10  -2.010  -2.116  -2.892  -0.004     0.481      0.303
H11   2.268   -0.015  3.271   -2.093     -0.565     -1.610
H12   0.840   -1.004  2.745   -0.114     -0.154     0.208
H13   0.797   0.981   -0.997  1.247      -0.227     -1.266
H14   -0.368  1.773   -0.250  -0.301     -0.304     0.115
H15   -2.163  0.062   -0.876  0.328      -0.513     0.592
H16   -1.526  0.799   -2.140  -0.113     1.376      -2.126

COC[C@@H]1CN1c1ccccc1:

Energy above the relaxed shape: 2.515 eV

atom  x (Å)   y (Å)   z (Å)   Fx (eV/Å)  Fy (eV/Å)  Fz (eV/Å)
C1    -2.713  -1.376  -0.495  1.249      -3.671     2.653
O2    -2.804  -0.317  -1.223  -1.645     6.894      -4.345
C3    -1.820  0.110   -2.194  4.754      -7.653     6.227
C4    -0.498  0.635   -1.426  -2.917     -4.396     -3.661
C5    0.791   0.359   -2.013  1.761      -0.151     -1.149
N6    0.393   -0.344  -0.819  -1.013     -0.007     -0.287
C7    0.962   0.014   0.395   -1.986     0.440      2.691
C8    0.066   0.453   1.485   0.542      -0.101     -3.116
C9    0.618   0.843   2.691   -0.522     -1.444     -1.061
C10   1.903   0.568   2.958   3.890      -1.011     -4.305
C11   2.820   0.139   1.858   -1.949     0.219      1.922
C12   2.324   -0.189  0.624   -1.813     1.149      0.939
H13   -3.611  -1.425  0.152   0.306      -0.301     -0.570
H14   -1.865  -1.264  0.201   0.041      -0.799     -0.026
H15   -2.597  -2.282  -1.135  -0.030     0.021      0.701
H16   -1.465  -0.888  -2.644  -0.382     1.314      0.013
H17   -2.097  0.706   -2.904  -2.454     3.729      -3.519
H18   -0.811  1.459   -0.975  -0.032     3.779      2.311
H19   1.035   -0.274  -2.899  -0.830     0.639      0.667
H20   1.486   1.151   -1.876  0.806      0.460      0.110
H21   -1.026  0.573   1.247   1.313      -0.101     0.355
H22   0.021   1.145   3.468   -1.519     0.894      1.585
H23   2.413   0.754   3.821   0.700      0.629      2.446
H24   3.869   0.010   1.997   0.477      0.042      0.580
H25   2.890   -0.500  -0.187  1.254      -0.572     -1.160